# Calculated isomers of C10H16N4O (gas phase, 298.15 K, from a machine-learned potential, ±0.011 eV)

isomer: relative enthalpy (eV)
C=C[C@]1(N(C)C)C[C@@H](OC)c2n[nH]nc21: 0.000
C=C[C@]1(N(C)C)C[C@H](OC)c2n[nH]nc21: 0.015